Enthalpies of homolysis, computed (gas phase, 298.15 K, ±0.4 kcal/mol):

CSC1CCCN1

| bond | radicals formed | enthalpy of homolysis (kcal/mol) |
| --- | --- | --- |
| C-H | CSC1C[CH]CN1 + [H] (hydrogen atom) | 97.2 |
| C-H | CSC1[CH]CCN1 + [H] (hydrogen atom) | 96.5 |
| C-H | [CH2]SC1CCCN1 + [H] (hydrogen atom) | 93.2 |
| N-H | CSC1CCC[N]1 + [H] (hydrogen atom) | 91.4 |
| C-H | CSC1CC[CH]N1 + [H] (hydrogen atom) | 90.9 |
| C-H | CS[C]1CCCN1 + [H] (hydrogen atom) | 87.1 |
| C-S | [CH3] (methyl radical) + [S]C1CCCN1 | 72.5 |
| C-S | C[S] + [CH]1CCCN1 | 65.9 |

Nc1cc[nH]n1

| bond | radicals formed | enthalpy of homolysis (kcal/mol) |
| --- | --- | --- |
| C-H | Nc1[c]c[nH]n1 + [H] (hydrogen atom) | 120.8 |
| C-H | Nc1c[c][nH]n1 + [H] (hydrogen atom) | 119.0 |
| C-N | [NH2] (amino radical) + [c]1cc[nH]n1 | 109.0 |
| N-H | NC1=N[N]C=C1 + [H] (hydrogen atom) | 93.3 |
| N-H | [NH]c1cc[nH]n1 + [H] (hydrogen atom) | 90.6 |